Calculated heats of reaction (isolated molecules, 298.15 K, from a machine-learned potential, ±0.9 kcal/mol)

reaction: type, heat of reaction (kcal/mol), Gibbs energy of reaction (kcal/mol)
CCCN(C)C(=O)CCc1ccccc1 + ClCl -> CCCN(C)C(=O)CC(Cl)c1ccccc1 + Cl: chlorination of a saturated carbon, -29.8, -28.7
CC(=O)CC=CCC(F)(F)F + O -> CC(=O)CCC(O)CC(F)(F)F: addition of water to the C=C bond, -11.9, 0.3
CCC1CCC(Cc2ccccc2)CC1 + ClCl -> CCC1CCC(Cc2ccccc2)CC1Cl + Cl: chlorination of a saturated carbon, -32.4, -31.2